Bond lengths and angles of COc1ccc([C@@H](F)Cc2ccc(N)cc2)cc1 (computed, gas phase, atoms numbered as in the SMILES, hydrogens last)

| bond | length (Å) |
| --- | --- |
| C1-O2 | 1.414 |
| O2-C3 | 1.360 |
| C3:C4 | 1.391 |
| C4:C5 | 1.395 |
| C5:C6 | 1.386 |
| C6-C7 | 1.499 |
| C7-F8 | 1.397 |
| C7-C9 | 1.526 |
| C9-C10 | 1.503 |
| C10:C11 | 1.394 |
| C11:C12 | 1.389 |
| C12:C13 | 1.395 |
| C13-N14 | 1.399 |
| C13:C15 | 1.396 |
| C15:C16 | 1.388 |
| C6:C17 | 1.398 |
| C17:C18 | 1.382 |
| C18:C3 | 1.397 |
| C16:C10 | 1.394 |

| angle | value (degrees) |
| --- | --- |
| C1-O2-C3 | 116.9 |
| O2-C3-C4 | 124.5 |
| O2-C3-C18 | 115.6 |
| C4-C3-C18 | 119.9 |
| C3-C4-C5 | 119.3 |
| C4-C5-C6 | 121.3 |
| C5-C6-C7 | 120.7 |
| C5-C6-C17 | 118.7 |
| C7-C6-C17 | 120.5 |
| C6-C7-F8 | 109.5 |
| C6-C7-C9 | 113.1 |
| F8-C7-C9 | 107.4 |
| C7-C9-C10 | 111.5 |
| C9-C10-C11 | 120.8 |